Bond dissociation enthalpy by substituent, computed (isolated molecules, 298.15 K, ±0.5 kcal/mol)

substituent: molecule | product | bond dissociation enthalpy (kcal/mol)
methoxy: COc1ccnc(N)c1 | COc1c[c]nc(N)c1 + [H] | 107.3
methylthio: CSc1ccnc(N)c1 | CSc1c[c]nc(N)c1 + [H] | 107.3
mercapto: Nc1cc(S)ccn1 | Nc1cc(S)c[c]n1 + [H] | 107.4
H: 2-aminopyridine, Nc1ccccn1 | Nc1ccc[c]n1 + [H] | 107.4
amino: Nc1ccnc(N)c1 | Nc1c[c]nc(N)c1 + [H] | 107.5
aminomethyl: NCc1ccnc(N)c1 | NCc1c[c]nc(N)c1 + [H] | 107.5
methyl: Cc1ccnc(N)c1 | Cc1c[c]nc(N)c1 + [H] | 107.5
hydroxy: Nc1cc(O)ccn1 | Nc1cc(O)c[c]n1 + [H] | 107.5
ethyl: CCc1ccnc(N)c1 | CCc1c[c]nc(N)c1 + [H] | 107.5
isopropyl: CC(C)c1ccnc(N)c1 | CC(C)c1c[c]nc(N)c1 + [H] | 107.5
hydroxymethyl: Nc1cc(CO)ccn1 | Nc1cc(CO)c[c]n1 + [H] | 107.6
tert-butyl: CC(C)(C)c1ccnc(N)c1 | CC(C)(C)c1c[c]nc(N)c1 + [H] | 107.6
carbamoyl: NC(=O)c1ccnc(N)c1 | NC(=O)c1c[c]nc(N)c1 + [H] | 107.7
acetyl: CC(=O)c1ccnc(N)c1 | CC(=O)c1c[c]nc(N)c1 + [H] | 107.7
chloro: Nc1cc(Cl)ccn1 | Nc1cc(Cl)c[c]n1 + [H] | 107.7
formyl: Nc1cc(C=O)ccn1 | Nc1cc(C=O)c[c]n1 + [H] | 107.7
ethynyl: C#Cc1ccnc(N)c1 | C#Cc1c[c]nc(N)c1 + [H] | 107.8
acetoxy: CC(=O)Oc1ccnc(N)c1 | CC(=O)Oc1c[c]nc(N)c1 + [H] | 107.8
fluoro: Nc1cc(F)ccn1 | Nc1cc(F)c[c]n1 + [H] | 107.8
methylsulfonyl: CS(=O)(=O)c1ccnc(N)c1 | CS(=O)(=O)c1c[c]nc(N)c1 + [H] | 108.0

silyl: CC#CCC([SiH3])CO | [CH2]C([SiH3])CC#CC + [OH] | 92.6
4-fluorophenyl: CC#CCC(CO)c1ccc(F)cc1 | [CH2]C(CC#CC)c1ccc(F)cc1 + [OH] | 94.8
H: CC#CCCCO | [CH2]CCC#CC + [OH] | 94.9
methylthio: CC#CCC(CO)SC | [CH2]C(CC#CC)SC + [OH] | 95.3
chloro: CC#CCC(Cl)CO | [CH2]C(Cl)CC#CC + [OH] | 95.4
cyanomethyl: CC#CCC(CO)CC#N | [CH2]C(CC#N)CC#CC + [OH] | 95.4
2-thienyl: CC#CCC(CO)c1cccs1 | [CH2]C(CC#CC)c1cccs1 + [OH] | 95.6
hydroxy: CC#CCC(O)CO | [CH2]C(O)CC#CC + [OH] | 96.7

vinyl: C=CCNC(=O)OCCC | [CH2]C=C + CCCOC([NH])=O | 80.9
ethynyl: C#CCNC(=O)OCCC | C#C[CH2] + CCCOC([NH])=O | 82.1
cyano: CCCOC(=O)NCC#N | CCCOC([NH])=O + [CH2]C#N | 85.3
mercapto: CCCOC(=O)NCS | CCCOC([NH])=O + [CH2]S | 90.6
dimethylamino: CCCOC(=O)NCN(C)C | CCCOC([NH])=O + [CH2]N(C)C | 90.8
carboxy: CCCOC(=O)NCC(=O)O | CCCOC([NH])=O + [CH2]C(=O)O | 91.4
methoxycarbonyl: CCCOC(=O)NCC(=O)OC | CCCOC([NH])=O + [CH2]C(=O)OC | 91.7
amino: CCCOC(=O)NCN | CCCOC([NH])=O + [CH2]N | 92.6
carbamoyl: CCCOC(=O)NCC(N)=O | CCCOC([NH])=O + [CH2]C(N)=O | 93.8
acetamido: CCCOC(=O)NCNC(C)=O | CCCOC([NH])=O + [CH2]NC(C)=O | 93.9
H: CCCOC(=O)NC | CCCOC([NH])=O + [CH3] | 94.6
bromo: CCCOC(=O)NCBr | CCCOC([NH])=O + [CH2]Br | 96.0
ethyl: CCCNC(=O)OCCC | [CH2]CC + CCCOC([NH])=O | 96.2
methoxy: CCCOC(=O)NCOC | CCCOC([NH])=O + [CH2]OC | 96.8
trifluoromethyl: CCCOC(=O)NCC(F)(F)F | CCCOC([NH])=O + [CH2]C(F)(F)F | 97.2
tert-butyl: CCCOC(=O)NCC(C)(C)C | CCCOC([NH])=O + [CH2]C(C)(C)C | 97.6
aminomethyl: CCCOC(=O)NCCN | CCCOC([NH])=O + [CH2]CN | 97.7
methylsulfonyl: CCCOC(=O)NCS(C)(=O)=O | CCCOC([NH])=O + [CH2]S(C)(=O)=O | 99.4
acetoxy: CCCOC(=O)NCOC(C)=O | CCCOC([NH])=O + [CH2]OC(C)=O | 99.7
fluoro: CCCOC(=O)NCF | CCCOC([NH])=O + [CH2]F | 100.8